Electron affinities of radicals (calculated, isolated molecules, 298.15 K, ±2 kJ/mol)

radical	anion	electron affinity (kJ/mol)
CC(C)(C)C1=N[N]CC1	CC(C)(C)C1=N[N-]CC1	105.6
CC(=O)NC1=N[N]CC1	CC(=O)NC1=N[N-]CC1	126.0
CC(=O)OC1=N[N]CC1	CC(=O)OC1=N[N-]CC1	139.1
[CH2]C(=O)NC1=NNCC1	[CH2-]C(=O)NC1=NNCC1	193.6
COC(=O)C1=N[N]CC1	COC(=O)C1=N[N-]CC1	206.3
CC(=O)[N]C1=NNCC1	CC(=O)[N-]C1=NNCC1	216.0
[CH2]C(=O)OC1=NNCC1	[CH2-]C(=O)OC1=NNCC1	219.7